Electron affinities of radicals (computed, isolated molecules, 298.15 K, machine-learned potential, ±2 kJ/mol):

radical,anion,electron affinity (kJ/mol)
[NH]Cc1ccc2nc(C(=O)O)[nH]c2c1,[NH-]Cc1ccc2nc(C(=O)O)[nH]c2c1,136.1
N#CCNC(=O)c1cccc(C[NH])c1,N#CCNC(=O)c1cccc(C[NH-])c1,143.0
O=C(OCBr)[C](O)C1CC1,O=C(OCBr)[C-](O)C1CC1,158.9
N#C[CH]NC(=O)c1cccc(CN)c1,N#C[CH-]NC(=O)c1cccc(CN)c1,183.8
C#Cc1cccc(C=C[CH]C(C)=O)c1,C#Cc1cccc(C=C[CH-]C(C)=O)c1,205.8
CC(=O)OCC(N)[CH]C(=O)O,CC(=O)OCC(N)[CH-]C(=O)O,210.9
C#Cc1cccc(C=CCC([CH2])=O)c1,C#Cc1cccc(C=CCC([CH2-])=O)c1,213.8
[CH2]C(=O)OCC(N)CC(=O)O,[CH2-]C(=O)OCC(N)CC(=O)O,247.5
[O]C(C(=O)OCBr)C1CC1,O=C(OCBr)C([O-])C1CC1,264.6
[NH]C(=O)c1cncc(C2CC2)c1,[NH-]C(=O)c1cncc(C2CC2)c1,316.9
[C]#Cc1cccc(C=CCC(C)=O)c1,[C-]#Cc1cccc(C=CCC(C)=O)c1,321.1
N#CC[N]C(=O)c1cccc(CN)c1,N#CC[N-]C(=O)c1cccc(CN)c1,353.1
CC(=O)OCC(N)CC([O])=O,CC(=O)OCC(N)CC(=O)[O-],361.3
NCc1ccc2c(c1)[N]C(C(=O)O)=N2,NCc1ccc2nc(C(=O)O)[n-]c2c1,379.1
NCc1ccc2nc(C([O])=O)[nH]c2c1,NCc1ccc2nc(C(=O)[O-])[nH]c2c1,398.9